Computed conformers of Cc1ccc([C@H]2COC(=O)[C@H]2F)cc1 (gas phase, atoms numbered as in the SMILES, hydrogens last, ±0.4 kJ/mol)

conformer,shape,ΔE (kJ/mol)
1,C4-C5-C6-C7 124°,0.00
2,C4-C5-C6-C7 151°,2.67